Calculated positions (Å), a relaxed molecule. Atoms in no particular order

atom x y z
H1 0.29 0.76 -1.78
C2 -0.35 0.71 -0.90
C3 -2.46 1.85 -0.13
O4 4.18 -3.76 0.01
C5 1.02 -1.68 0.62
N6 1.43 -0.52 0.27
H7 -3.53 5.04 -0.54
O8 3.86 -1.45 -0.34
H9 -1.75 -2.93 1.80
H10 -2.75 0.92 0.34
C11 -2.89 4.17 -0.62
H12 -0.12 0.55 1.23
H13 1.43 -3.64 -0.09
C14 0.52 0.61 0.35
C15 1.90 -2.89 0.55
B16 3.39 -2.65 0.04
H17 0.05 3.17 -1.99
H18 1.12 1.51 0.43
H19 -4.20 2.91 0.52
C20 -1.70 4.24 -1.33
C21 -0.72 -3.09 1.51
H22 3.13 -0.80 -0.23
H23 5.06 -3.54 -0.31
C24 -0.88 3.11 -1.43
H25 -0.95 -0.21 -0.98
H26 -1.40 5.16 -1.80
H27 1.95 -3.36 1.54
H28 -0.15 -3.44 2.36
C29 -3.27 2.97 -0.03
C30 -1.25 1.91 -0.84
O31 -0.26 -1.81 1.06
H32 -0.68 -3.82 0.71

Bonds of each atom but hydrogen, with their lengths:
C2: H1 1.09, C14 1.53, H25 1.10, C30 1.50
C3: H10 1.08, C29 1.39, C30 1.40
O4: B16 1.36, H23 0.96
C5: N6 1.28, C15 1.50, O31 1.36
N6: C5 1.28, C14 1.45
O8: B16 1.34, H22 0.98
C11: H7 1.08, C20 1.39, C29 1.39
C14: C2 1.53, N6 1.45, H12 1.09, H18 1.08
C15: C5 1.50, H13 1.09, B16 1.59, H27 1.10
B16: O4 1.36, O8 1.34, C15 1.59
C20: C11 1.39, C24 1.40, H26 1.08
C21: H9 1.08, H28 1.08, O31 1.43, H32 1.08
C24: H17 1.09, C20 1.40, C30 1.39
C29: C3 1.39, C11 1.39, H19 1.08
C30: C2 1.50, C3 1.40, C24 1.39
O31: C5 1.36, C21 1.43

Double bond: C5=N6
Aromatic bonds: C3:C29, C3:C30, C11:C20, C11:C29, C20:C24, C24:C30

C5=N6 Z: O31 and C14 on the same side

SMILES: CO/C(CB(O)O)=N\CCc1ccccc1

Atoms in the order of the SMILES: C21, O31, C5, C15, B16, O8, O4, N6, C14, C2, C30, C3, C29, C11, C20, C24